Computed conformers (isolated molecules, atoms numbered as in the SMILES, hydrogens last, ±0.004 eV)

CN[C@H]1CCN[C@H](/C=N/O)C1:

conformer,shape,relative energy (eV)
1,C1-N2-C3-C4 71°; N6-C7-C8-N9 -127°; C8-N9-O10-H24 -180°; N2 on C3 axial; C8 on C7 equatorial,0.000
2,C1-N2-C3-C4 71°; N6-C7-C8-N9 13°; C8-N9-O10-H24 179°; N2 on C3 equatorial; C8 on C7 axial,0.019
3,C1-N2-C3-C4 174°; N6-C7-C8-N9 -127°; C8-N9-O10-H24 -180°; N2 on C3 axial; C8 on C7 equatorial,0.069
4,C1-N2-C3-C4 -55°; N6-C7-C8-N9 -134°; C8-N9-O10-H24 180°; N2 on C3 equatorial; C8 on C7 axial,0.124
5,C1-N2-C3-C4 67°; N6-C7-C8-N9 118°; C8-N9-O10-H24 180°,0.210

CN[C@H]1CCN[C@@H](/C=N/O)C1:

conformer,shape,relative energy (eV)
1,C1-N2-C3-C4 72°; N6-C7-C8-N9 -119°; C8-N9-O10-H24 -180°; N2 on C3 equatorial; C8 on C7 equatorial,0.000
2,C1-N2-C3-C4 173°; N6-C7-C8-N9 -120°; C8-N9-O10-H24 -180°; N2 on C3 equatorial; C8 on C7 equatorial,0.013
3,C1-N2-C3-C4 73°; N6-C7-C8-N9 128°; C8-N9-O10-H24 180°; N2 on C3 equatorial; C8 on C7 equatorial,0.041
4,C1-N2-C3-C4 -59°; N6-C7-C8-N9 -120°; C8-N9-O10-H24 180°; N2 on C3 equatorial; C8 on C7 equatorial,0.077
5,C1-N2-C3-C4 74°; N6-C7-C8-N9 132°; C8-N9-O10-H24 179°; N2 on C3 equatorial; C8 on C7 equatorial,0.082